## Tautomers (calculated, gas phase, 298.15 K, machine-learned potential, ±2 kJ/mol)

tautomer A: tautomer B, ΔH (A to B) (kJ/mol), ΔG (A to B) (kJ/mol), B at equilibrium (%)
- CC(=O)N=C1CC(c2ccccc2)=NN1: CC(=O)Nc1cc(-c2ccccc2)[nH]n1, -56, -59, >99
- CC(=O)Nc1cc(-c2ccccc2)n[nH]1: CC(=O)Nc1cc(-c2ccccc2)[nH]n1, 0, -2, 66
- C=C(O)N=C1CC(c2ccccc2)=NN1: CC(=O)Nc1cc(-c2ccccc2)[nH]n1, -147, -150, >99
- CC(=O)N=c1cc(-c2ccccc2)[nH][nH]1: CC(=O)Nc1cc(-c2ccccc2)[nH]n1, -71, -74, >99
- C=C(O)NC1=NN=C(C#N)C1: CC(=O)Nc1cc(C#N)n[nH]1, -165, -167, >99
- CC(O)=NC1=NN=C(C#N)C1: CC(=O)Nc1cc(C#N)n[nH]1, -98, -100, >99
- C=C(O)Nc1cc(C#N)n[nH]1: CC(=O)Nc1cc(C#N)n[nH]1, -113, -114, >99
- CC(O)=Nc1cc(C#N)[nH]n1: CC(=O)Nc1cc(C#N)n[nH]1, -33, -35, >99
- CC(=O)N=C1CC(=C(O)O)N=N1: CC(=O)Nc1cc(C(=O)O)n[nH]1, -207, -206, >99
- CC(=O)N=c1cc(C(=O)O)[nH][nH]1: CC(=O)Nc1cc(C(=O)O)n[nH]1, -82, -82, >99
- CC(=O)N=C1CC(C(=O)O)N=N1: CC(=O)Nc1cc(C(=O)O)n[nH]1, -159, -157, >99
- CC(O)=NC1=CC(C(=O)O)N=N1: CC(=O)Nc1cc(C(=O)O)n[nH]1, -163, -164, >99
- CC(=O)N=c1cc(C(=N)O)[nH][nH]1: CC(=O)Nc1cc(C(N)=O)[nH]n1, -137, -142, >99
- C=C(O)Nc1cc(C(=N)O)[nH]n1: CC(=O)Nc1cc(C(N)=O)[nH]n1, -159, -164, >99
- CC(=O)Nc1cc(C(=N)O)[nH]n1: CC(=O)Nc1cc(C(N)=O)[nH]n1, -54, -57, >99
- CC(=O)N=C1CC(=C(N)O)N=N1: CC(=O)Nc1cc(C(N)=O)[nH]n1, -196, -199, >99
- CC(=O)N=c1cc(C(N)=O)[nH][nH]1: CC(=O)Nc1cc(C(N)=O)n[nH]1, -86, -86, >99
- C=C(O)Nc1cc(C(N)=O)[nH]n1: CC(=O)Nc1cc(C(N)=O)n[nH]1, -110, -109, >99
- C=C(O)NC1=NN=C(C(N)=O)C1: CC(=O)Nc1cc(C(N)=O)n[nH]1, -153, -156, >99
- CC(=O)NC1=CC(C(N)=O)N=N1: CC(=O)Nc1cc(C(N)=O)n[nH]1, -120, -120, >99
- CC(O)=NC1=NN=C(C2CC2)C1: CC(=O)Nc1cc(C2CC2)n[nH]1, -77, -80, >99
- CC(O)=Nc1cc(C2CC2)[nH]n1: CC(=O)Nc1cc(C2CC2)n[nH]1, -26, -29, >99
- CC(O)=NC1=CC(=C2CC2)NN1: CC(=O)Nc1cc(C2CC2)n[nH]1, -217, -218, >99
- C=C(O)N=C1CC(C2CC2)=NN1: CC(=O)Nc1cc(C2CC2)n[nH]1, -149, -150, >99
- CC(=O)N=c1cc(CO)[nH][nH]1: CC(=O)Nc1cc(CO)n[nH]1, -73, -74, >99
- CC(O)=Nc1cc(CO)n[nH]1: CC(=O)Nc1cc(CO)n[nH]1, -46, -48, >99
- C=C(O)N=C1CC(CO)=NN1: CC(=O)Nc1cc(CO)n[nH]1, -150, -151, >99
- C=C(O)Nc1cc(CO)n[nH]1: CC(=O)Nc1cc(CO)n[nH]1, -113, -113, >99
- CC(=O)N=c1cc(Cc2ccccc2)[nH][nH]1: CC(=O)Nc1cc(Cc2ccccc2)n[nH]1, -67, -68, >99
- CC(=O)Nc1cc(Cc2ccccc2)[nH]n1: CC(=O)Nc1cc(Cc2ccccc2)n[nH]1, 2, 3, 21
- CC(=O)NC1=NNC(=Cc2ccccc2)C1: CC(=O)Nc1cc(Cc2ccccc2)n[nH]1, -79, -78, >99
- C=C(O)Nc1cc(Cc2ccccc2)n[nH]1: CC(=O)Nc1cc(Cc2ccccc2)n[nH]1, -112, -113, >99
- C=C(O)Nc1cc(Cl)n[nH]1: CC(=O)Nc1cc(Cl)n[nH]1, -113, -113, >99
- C=C(O)N=c1cc(Cl)[nH][nH]1: CC(=O)Nc1cc(Cl)n[nH]1, -182, -185, >99
- CC(O)=Nc1cc(Cl)n[nH]1: CC(=O)Nc1cc(Cl)n[nH]1, -45, -47, >99
- C=C(O)Nc1cc(Cl)[nH]n1: CC(=O)Nc1cc(Cl)n[nH]1, -106, -107, >99
- C=C(O)N=C1CC(F)=NN1: CC(=O)Nc1cc(F)[nH]n1, -139, -141, >99
- CC(=O)N=c1cc(F)[nH][nH]1: CC(=O)Nc1cc(F)[nH]n1, -71, -74, >99
- CC(=O)NC1=NN=C(F)C1: CC(=O)Nc1cc(F)[nH]n1, -46, -46, >99
- C=C(O)N=c1cc(F)[nH][nH]1: CC(=O)Nc1cc(F)[nH]n1, -171, -176, >99
- CC(=O)N=C1CC(=N)NN1: CC(=O)Nc1cc(N)[nH]n1, -86, -91, >99
- C=C(O)Nc1cc(N)[nH]n1: CC(=O)Nc1cc(N)[nH]n1, -99, -102, >99
- C=C(O)N=C1CC(N)=NN1: CC(=O)Nc1cc(N)[nH]n1, -132, -137, >99
- CC(=O)Nc1cc(N)n[nH]1: CC(=O)Nc1cc(N)[nH]n1, 6, 3, 20
- CC(=O)Nc1cc(OC(C)=O)n[nH]1: CC(=O)Nc1cc(OC(C)=O)[nH]n1, 1, 1, 42
- C=C(O)Nc1cc(OC(C)=O)[nH]n1: CC(=O)Nc1cc(OC(C)=O)[nH]n1, -101, -104, >99
- C=C(O)Oc1cc(NC(C)=O)[nH]n1: CC(=O)Nc1cc(OC(C)=O)[nH]n1, -94, -99, >99
- CC(=O)Oc1cc(N=C(C)O)[nH]n1: CC(=O)Nc1cc(OC(C)=O)[nH]n1, -43, -45, >99